# Reaction energies (calculated, isolated molecules, 298.15 K, ±3 kJ/mol)

| reaction | reaction enthalpy (kJ/mol) | Gibbs energy of reaction (kJ/mol) | log10 K |
| --- | --- | --- | --- |
| CN(C)c1cc(C(=O)O)on1 + CN ⇌ CNC(=O)c1cc(N(C)C)no1 + O | -45.7 | -43.8 | 7.7 |
| CN(C)c1cc(C(=O)O)on1 ⇌ CN(C)c1ccon1 + O=C=O | -32.0 | -75.8 | 13.3 |
| CN(C)c1cc(C(=O)O)on1 + CO ⇌ COC(=O)c1cc(N(C)C)no1 + O | -22.6 | -17.5 | 3.1 |
| CN(C)c1cc(C(=O)O)on1 + O[N+](=O)[O-] ⇌ CN(C)c1noc(C(=O)O)c1[N+](=O)[O-] + O | -69.0 | -63.6 | 11.1 |